Computed reaction thermochemistry (gas phase, 298.15 K, from a machine-learned potential, ±3 kJ/mol)

| reaction | reaction enthalpy (kJ/mol) | Gibbs energy of reaction (kJ/mol) | log10 K |
| --- | --- | --- | --- |
| CP(C)C1CNCSC1 + OO (hydrogen peroxide) ⇌ CP(C)C1CNCS(=O)C1 + O (water) | -233.7 | -228.0 | 40.0 |
| CP(C)C1CNCSC1 + ClCl (chlorine) ⇌ CP(C)C1(Cl)CNCSC1 + Cl (hydrogen chloride) | -143.7 | -138.8 | 24.3 |
| CP(C)C1CNCSC1 + ClCl (chlorine) ⇌ CP(C)C1CNCSC1Cl + Cl (hydrogen chloride) | -122.0 | -118.7 | 20.8 |